# Bond dissociation enthalpy by substituent (calculated, gas phase, 298.15 K, ±0.4 kcal/mol)

substituent: molecule | product | bond dissociation enthalpy (kcal/mol)
- vinyl: C=CC(C)CN | C=C[C](C)CN + [H] | 84.8
- ethynyl: C#CC(C)CN | C#C[C](C)CN + [H] | 87.5
- phenyl: CC(CN)c1ccccc1 | C[C](CN)c1ccccc1 + [H] | 88.4
- amino: CC(N)CN | C[C](N)CN + [H] | 90.3
- cyano: CC(C#N)CN | C[C](C#N)CN + [H] | 90.6
- mercapto: CC(S)CN | C[C](S)CN + [H] | 92.2
- carbamoyl: CC(CN)C(N)=O | C[C](CN)C(N)=O + [H] | 92.2
- dimethylamino: CC(CN)N(C)C | C[C](CN)N(C)C + [H] | 92.7
- methylthio: CSC(C)CN | CS[C](C)CN + [H] | 92.8
- acetamido: CC(=O)NC(C)CN | C[C](CN)NC(C)=O + [H] | 93.4
- nitro: CC(CN)[N+](=O)[O-] | C[C](CN)[N+](=O)[O-] + [H] | 95.3
- methoxy: COC(C)CN | CO[C](C)CN + [H] | 95.8
- isopropyl: CC(C)C(C)CN | C[C](CN)C(C)C + [H] | 96.6
- benzyl: CC(CN)Cc1ccccc1 | C[C](CN)Cc1ccccc1 + [H] | 96.7
- ethyl: CCC(C)CN | CC[C](C)CN + [H] | 97.0
- methylsulfonyl: CC(CN)S(C)(=O)=O | C[C](CN)S(C)(=O)=O + [H] | 97.3
- bromo: CC(Br)CN | C[C](Br)CN + [H] | 98.0
- fluoro: CC(F)CN | C[C](F)CN + [H] | 98.9
- trifluoromethyl: CC(CN)C(F)(F)F | C[C](CN)C(F)(F)F + [H] | 99.3
- acetoxy: CC(=O)OC(C)CN | C[C](CN)OC(C)=O + [H] | 99.9